Proton affinities, computed (gas phase, 298.15 K, from a machine-learned potential, ±2 kJ/mol)

CN(CS(C)=O)[N+](=O)[O-]:

{"ion_formed": "CN(CS(C)=[OH+])[N+](=O)[O-]", "atom": "O", "proton_affinity_kj_per_mol": 874.9}
{"ion_formed": "C[NH+](CS(C)=O)[N+](=O)[O-]", "atom": "N", "proton_affinity_kj_per_mol": 821.6}

CCc1cc(C)c(S(=O)(=O)c2cccnc2)cc1P(C)C:

{"ion_formed": "CCc1cc(C)c(S(=O)(=O)c2cccnc2)cc1[PH+](C)C", "atom": "P", "proton_affinity_kj_per_mol": 962.4}
{"ion_formed": "CCc1cc(C)c(S(=O)(=O)c2ccc[nH+]c2)cc1P(C)C", "atom": "N", "proton_affinity_kj_per_mol": 917.2}
{"ion_formed": "CCc1cc(C)c(S(=O)(=[OH+])c2cccnc2)cc1P(C)C", "atom": "O", "proton_affinity_kj_per_mol": 839.0}

CC(=O)OC1CC1C=O:

{"ion_formed": "CC(=O)OC1CC1C=[OH+]", "atom": "O", "proton_affinity_kj_per_mol": 842.3}
{"ion_formed": "CC(=[OH+])OC1CC1C=O", "atom": "O", "proton_affinity_kj_per_mol": 828.9}